**Computed deprotonation enthalpies (isolated molecules, 298.15 K, machine-learned potential, ±0.5 kcal/mol)**

**COCC(=O)N(C)C**

ion formed	atom	deprotonation enthalpy (kcal/mol)
CO[CH-]C(=O)N(C)C	C	374.9

**O=C(O)CN(O)C(=O)O**

ion formed	atom	deprotonation enthalpy (kcal/mol)
O=C(O)CN(O)C(=O)[O-]	O	314.2
O=C([O-])CN(O)C(=O)O	O	318.7

**C=CCOC(=O)C(N)F**

ion formed	atom	deprotonation enthalpy (kcal/mol)
C=CCOC(=O)[C-](N)F	C	373.7